**Bond lengths and angles (calculated, gas phase, atoms numbered as in the SMILES, hydrogens last)**

NNc1c(Cl)csc1OCc1ncc(NN)c2ccccc12:

bond     length (Å)
N1-N2    1.422
N2-C3    1.392
C3:C4    1.432
C4-Cl5   1.722
C4:C6    1.359
C6:S7    1.712
S7:C8    1.736
C8-O9    1.358
O9-C10   1.448
C10-C11  1.503
C11:N12  1.314
N12:C13  1.354
C13:C14  1.378
C14-N15  1.390
N15-N16  1.408
C14:C17  1.428
C17:C18  1.415
C18:C19  1.372
C19:C20  1.408
C20:C21  1.372
C21:C22  1.417
C8:C3    1.372
C22:C11  1.429
C22:C17  1.416

angle       value (degrees)
N1-N2-C3    118.2
N2-C3-C4    123.1
N2-C3-C8    126.7
C4-C3-C8    110.0
C3-C4-Cl5   121.4
C3-C4-C6    114.8
Cl5-C4-C6   123.8
C4-C6-S7    111.0
C6-S7-C8    91.6
S7-C8-O9    119.9
S7-C8-C3    112.5
O9-C8-C3    127.6
C8-O9-C10   113.6
O9-C10-C11  111.8

NNc1c(F)cc(F)c(Cl)c1[N+](=O)[O-]:

bond     length (Å)
N1-N2    1.410
N2-C3    1.386
C3:C4    1.401
C4-F5    1.342
C4:C6    1.374
C6:C7    1.386
C7-F8    1.331
C7:C9    1.383
C9-Cl10  1.711
C9:C11   1.396
C11-N12  1.466
N12=O13  1.221
N12-O14  1.220
C11:C3   1.394

angle        value (degrees)
N1-N2-C3     121.5
N2-C3-C4     119.1
N2-C3-C11    125.8
C4-C3-C11    115.1
C3-C4-F5     116.9
C3-C4-C6     123.9
F5-C4-C6     119.2
C4-C6-C7     118.3
C6-C7-F8     119.2
C6-C7-C9     121.1
F8-C7-C9     119.7
C7-C9-Cl10   120.3
C7-C9-C11    118.4
Cl10-C9-C11  121.4